# Dissociation curves, calculated (isolated molecules, molecules kept rigid in the shapes that they have in contact, zero with the same shapes far apart, ±0.004 eV)

## C[S@@](=O)C1C=C1 and Clc1ccccc1, S···C

{"distance_angstrom": 3.47, "interaction_energy_ev": -0.156}
{"distance_angstrom": 3.67, "interaction_energy_ev": -0.268}
{"distance_angstrom": 3.87, "interaction_energy_ev": -0.293}
{"distance_angstrom": 4.07, "interaction_energy_ev": -0.277}
{"distance_angstrom": 4.27, "interaction_energy_ev": -0.246}
{"distance_angstrom": 4.57, "interaction_energy_ev": -0.194}
{"distance_angstrom": 4.87, "interaction_energy_ev": -0.149}
{"distance_angstrom": 5.37, "interaction_energy_ev": -0.095}
{"distance_angstrom": 5.87, "interaction_energy_ev": -0.062}
{"distance_angstrom": 6.87, "interaction_energy_ev": -0.028}
{"distance_angstrom": 7.87, "interaction_energy_ev": -0.015}
{"distance_angstrom": 9.87, "interaction_energy_ev": -0.005}

## C#N and CBr, C···Br

{"distance_angstrom": 3.10, "interaction_energy_ev": -0.071}
{"distance_angstrom": 3.30, "interaction_energy_ev": -0.126}
{"distance_angstrom": 3.50, "interaction_energy_ev": -0.138}
{"distance_angstrom": 3.70, "interaction_energy_ev": -0.131}
{"distance_angstrom": 3.90, "interaction_energy_ev": -0.117}
{"distance_angstrom": 4.20, "interaction_energy_ev": -0.093}
{"distance_angstrom": 4.50, "interaction_energy_ev": -0.072}
{"distance_angstrom": 5.00, "interaction_energy_ev": -0.047}
{"distance_angstrom": 5.50, "interaction_energy_ev": -0.032}
{"distance_angstrom": 6.50, "interaction_energy_ev": -0.016}
{"distance_angstrom": 7.50, "interaction_energy_ev": -0.009}
{"distance_angstrom": 9.50, "interaction_energy_ev": -0.004}